One bond to hydrogen stretched or pressed, calculated positions (Å) and forces (meV/Å, ±9). Atoms in the order of the SMILES, hydrogens last

molecule,bond,relaxed length (Å),length (Å),"force on H, away from its neighbour (meV/Å)",energy above the relaxed shape (meV)
COc1ccc(N(CCl)C(=O)O)cc1,C1–H16,1.086,0.955,6509,371

## COc1ccc(N(CCl)C(=O)O)cc1

atom,x (Å),y (Å),z (Å),Fx (meV/Å),Fy (meV/Å),Fz (meV/Å)
C1,3.902,0.750,1.264,-4166,-2105,-4102
O2,2.643,0.941,1.881,-93,-27,-48
C3,1.548,0.568,1.175,-14,6,41
C4,0.321,0.764,1.815,5,-7,-26
C5,-0.855,0.417,1.175,-12,13,22
C6,-0.821,-0.126,-0.107,14,0,-17
N7,-2.045,-0.508,-0.742,1,3,-14
C8,-2.536,-1.827,-0.544,-20,1,2
Cl9,-1.652,-3.061,-1.528,-1,1,-1
C10,-2.617,0.230,-1.746,-41,-34,-11
O11,-3.578,-0.114,-2.392,46,24,24
O12,-1.991,1.411,-1.911,-9,-1,-6
C13,0.395,-0.325,-0.740,-11,-8,0
C14,1.585,0.021,-0.106,23,5,-1
H15,4.087,-0.305,1.061,-70,-32,-80
H16,4.552,1.073,1.885,4403,2206,4257
H17,3.976,1.317,0.334,-62,-48,-55
H18,0.316,1.193,2.806,-2,0,10
H19,-1.807,0.575,1.661,0,-1,-7
H20,-2.396,-2.123,0.489,5,3,5
H21,-3.572,-1.882,-0.852,9,-1,-1
H22,-2.480,1.856,-2.613,3,1,4
H23,0.415,-0.753,-1.732,-1,-2,6
H24,2.522,-0.142,-0.615,-8,4,0